## Vibrations, calculated (isolated molecules, harmonic)

### Brc1cccc(CSc2cncnc2)c1, C11H9BrN2S

Frequencies (harmonic, cm-1): 18, 21, 38, 78, 105, 172, 196, 218, 276, 296, 322, 379, 407, 426, 440, 475, 512, 592, 631, 678, 693, 717, 736, 769, 803, 860, 896, 910, 921, 937, 994, 998, 1014, 1019, 1049, 1094, 1109, 1115, 1162, 1181, 1186, 1190, 1207, 1231, 1267, 1310, 1336, 1360, 1432, 1448, 1455, 1475, 1513, 1588, 1603, 1618, 1642, 3064, 3123, 3172, 3177, 3182, 3189, 3197, 3199, 3217
Zero-point energy: 4.813 eV
Entropy at 298.15 K (vibrations below 60 cm^-1 counted as 60): 489.3 J/(mol K)
Rotational constants (GHz): 0.577, 0.313, 0.233

### Brc1cccc(NCc2ccsc2)n1, C10H9BrN2S

Frequencies (harmonic, cm-1): 22, 35, 43, 124, 134, 164, 218, 252, 312, 342, 350, 445, 462, 470, 500, 566, 618, 627, 657, 678, 697, 718, 738, 793, 817, 852, 863, 869, 886, 895, 947, 989, 994, 1002, 1081, 1098, 1105, 1156, 1175, 1182, 1238, 1274, 1305, 1338, 1384, 1428, 1435, 1450, 1477, 1496, 1531, 1577, 1610, 1644, 3074, 3142, 3188, 3200, 3204, 3238, 3246, 3253, 3622
Zero-point energy: 4.664 eV
Entropy at 298.15 K (vibrations below 60 cm^-1 counted as 60): 473.6 J/(mol K)
Rotational constants (GHz): 0.681, 0.278, 0.224

### Brc1cccc2ccnnc12, C8H5BrN2

Frequencies (harmonic, cm-1): 101, 160, 170, 220, 308, 390, 426, 470, 528, 542, 546, 658, 679, 773, 816, 822, 855, 861, 921, 990, 996, 997, 1040, 1074, 1122, 1178, 1199, 1239, 1288, 1308, 1411, 1440, 1452, 1523, 1575, 1624, 1654, 3187, 3190, 3203, 3214, 3216
Zero-point energy: 3.061 eV
Entropy at 298.15 K (vibrations below 60 cm^-1 counted as 60): 383.0 J/(mol K)
Rotational constants (GHz): 1.419, 0.645, 0.443

### Brc1ccccc1O[C@@]12CCC[C@@H]1SCC2, C13H15BrOS

Frequencies (harmonic, cm-1): 31, 56, 75, 105, 133, 164, 188, 221, 253, 287, 314, 356, 363, 384, 428, 457, 466, 525, 552, 569, 605, 650, 679, 702, 711, 731, 765, 805, 843, 850, 885, 886, 898, 940, 954, 963, 989, 998, 1009, 1016, 1044, 1053, 1073, 1077, 1106, 1140, 1152, 1175, 1184, 1188, 1221, 1229, 1263, 1270, 1274, 1303, 1317, 1322, 1323, 1338, 1343, 1357, 1360, 1476, 1478, 1490, 1498, 1502, 1512, 1518, 1619, 1635, 3041, 3050, 3057, 3058, 3063, 3091, 3111, 3117, 3118, 3123, 3131, 3189, 3200, 3205, 3216
Zero-point energy: 6.907 eV
Entropy at 298.15 K (vibrations below 60 cm^-1 counted as 60): 499.1 J/(mol K)
Rotational constants (GHz): 0.611, 0.261, 0.206

### Brc1ccccc1O[C@@]12CCC[C@H]1SCC2, C13H15BrOS

Frequencies (harmonic, cm-1): 19, 50, 70, 104, 132, 154, 174, 186, 215, 271, 296, 317, 365, 386, 455, 471, 478, 491, 551, 571, 630, 655, 684, 700, 729, 755, 761, 773, 811, 846, 868, 895, 905, 924, 954, 969, 979, 990, 1010, 1033, 1038, 1054, 1072, 1089, 1115, 1143, 1151, 1178, 1187, 1198, 1218, 1241, 1274, 1277, 1287, 1295, 1307, 1317, 1321, 1331, 1348, 1353, 1367, 1476, 1486, 1489, 1499, 1499, 1514, 1517, 1618, 1635, 3032, 3061, 3065, 3072, 3074, 3083, 3111, 3124, 3132, 3135, 3140, 3190, 3203, 3216, 3232
Zero-point energy: 6.905 eV
Entropy at 298.15 K (vibrations below 60 cm^-1 counted as 60): 503.5 J/(mol K)
Rotational constants (GHz): 0.526, 0.309, 0.256

### Brc1cccn1/C=C\c1cccnc1, C11H9BrN2

Frequencies (harmonic, cm-1): 16, 37, 64, 110, 161, 201, 206, 268, 319, 366, 403, 439, 512, 574, 610, 617, 630, 645, 722, 724, 766, 771, 799, 820, 876, 880, 898, 946, 962, 979, 1007, 1009, 1042, 1061, 1081, 1116, 1141, 1190, 1207, 1239, 1251, 1281, 1333, 1369, 1375, 1430, 1435, 1459, 1499, 1517, 1566, 1612, 1636, 1700, 3155, 3171, 3177, 3194, 3201, 3211, 3255, 3271, 3280
Zero-point energy: 4.760 eV
Entropy at 298.15 K (vibrations below 60 cm^-1 counted as 60): 460.3 J/(mol K)
Rotational constants (GHz): 1.137, 0.271, 0.250